# Computed bonds broken and formed (isolated molecules, 298.15 K, bond dissociation enthalpies in kJ/mol, machine-learned potential, ±2 kJ/mol)

C=CCC1CCC(S)CC1 + ammonia (N) -> C=CN + CC1CCC(S)CC1: ΔH 16.7 kJ/mol
  broken: C-C in C=CCC1CCC(S)CC1 422.4, N-H in ammonia (N) 448.6
  formed: C-N in C=CN 427.3, C-H in CC1CCC(S)CC1 427.0

C=CCC1CCC(c2ccco2)CC1 + water (O) -> vinyl alcohol (C=CO) + CC1CCC(c2ccco2)CC1: ΔH 33.0 kJ/mol
  broken: C-C in C=CCC1CCC(c2ccco2)CC1 421.0, O-H in water (O) 496.4
  formed: C-O in vinyl alcohol (C=CO) 458.8, C-H in CC1CCC(c2ccco2)CC1 425.6

allylcyclohexane (C=CCC1CCCCC1) + hydrogen peroxide (OO) -> water (O) + C=CCC1CCCC(O)C1: ΔH -281.4 kJ/mol
  broken: H-C in allylcyclohexane (C=CCC1CCCCC1) 406.8, O-O in hydrogen peroxide (OO) 209.5
  formed: H-O in water (O) 496.4, C-O in C=CCC1CCCC(O)C1 401.3

CC#CC1CCC(CCO)CC1 + methane (C) -> methanol (CO) + CC#CC1CCC(CC)CC1: ΔH 23.7 kJ/mol
  broken: O-C in CC#CC1CCC(CCO)CC1 391.8, C-H in methane (C) 438.0
  formed: O-C in methanol (CO) 384.1, C-H in CC#CC1CCC(CC)CC1 422.0

CC#CC1CCC(c2ccc(C)cc2)CC1 + hydrogen sulfide (S) -> CC#CC1CCC(S)CC1 + toluene (Cc1ccccc1): ΔH 22.2 kJ/mol
  broken: C-C in CC#CC1CCC(c2ccc(C)cc2)CC1 428.6, S-H in hydrogen sulfide (S) 380.5
  formed: C-S in CC#CC1CCC(S)CC1 314.5, C-H in toluene (Cc1ccccc1) 472.4